One bond to hydrogen stretched or pressed, calculated positions (Å) and forces (eV/Å, ±0.009). Atoms in the order of the SMILES, hydrogens last

molecule                          bond     relaxed length (Å)  length (Å)  force on H, away from its neighbour (eV/Å)  energy above the relaxed shape (eV)
CC(=O)N[C@H]1CC[C@@H]1S(C)(=O)=O  C10–H25  1.088               1.413       -4.635                                      1.017
FC[C@H]1CC[C@H](C(F)(F)F)C1       C2–H12   1.090               0.959       6.380                                       0.367
C(=C/C1CC1)/C=C/C=C/[C@H]1CO1     C6–H20   1.083               1.408       -4.738                                      1.037
OCCC[C@H](O)[C@H](O)B(O)O         O10–H23  0.963               1.156       -5.150                                      0.618
O=C(O)[C@H](Cc1ccccc1)NBr         C5–H17   1.088               1.198       -2.681                                      0.163
COc1cc([Si](C)(C)C)on1            C7–H18   1.090               1.199       -2.636                                      0.160
Br[C@H](Cc1ccccc1)C[C@H]1CO1      C12–H25  1.082               1.299       -4.040                                      0.536

# CC(=O)N[C@H]1CC[C@@H]1S(C)(=O)=O

C1: at (0.740, -1.134, 3.452); force (0.016, 0.007, -0.028)
C2: at (0.321, -1.194, 2.005); force (0.017, 0.003, 0.013)
O3: at (-0.760, -1.638, 1.656); force (-0.008, 0.000, -0.002)
N4: at (1.228, -0.701, 1.116); force (0.007, 0.003, 0.008)
C5: at (0.932, -0.513, -0.277); force (-0.005, 0.027, -0.015)
C6: at (0.494, -1.703, -1.157); force (-0.036, 0.001, -0.003)
C7: at (-0.470, -0.741, -1.897); force (0.034, -0.009, 0.027)
C8: at (-0.373, 0.214, -0.690); force (-0.005, -0.029, 0.003)
S9: at (-0.143, 1.939, -0.975); force (0.015, -0.237, -0.355)
C10: at (-1.720, 2.496, -1.538); force (-0.899, -1.959, -3.199)
O11: at (0.134, 2.556, 0.293); force (-0.072, 0.066, 0.018)
O12: at (0.792, 2.097, -2.055); force (0.022, 0.028, 0.073)
H13: at (0.335, -0.224, 3.892); force (-0.002, 0.003, 0.003)
H14: at (0.313, -1.985, 3.973); force (-0.010, -0.018, 0.015)
H15: at (1.821, -1.131, 3.574); force (-0.006, 0.007, 0.002)
H16: at (2.027, -0.221, 1.489); force (-0.007, -0.008, 0.002)
H17: at (1.782, -0.006, -0.732); force (-0.004, -0.011, 0.005)
H18: at (1.271, -2.184, -1.744); force (0.008, -0.003, 0.003)
H19: at (-0.052, -2.433, -0.569); force (0.011, 0.008, -0.007)
H20: at (-1.459, -1.118, -2.136); force (-0.002, 0.009, 0.001)
H21: at (-0.008, -0.300, -2.777); force (-0.006, 0.008, -0.003)
H22: at (-1.162, 0.073, 0.045); force (-0.001, 0.001, -0.004)
H23: at (-2.453, 2.342, -0.752); force (-0.121, -0.150, -0.168)
H24: at (-1.607, 3.556, -1.752); force (-0.064, -0.053, -0.252)
H25: at (-2.063, 1.792, -2.714); force (1.119, 2.306, 3.862)

# FC[C@H]1CC[C@H](C(F)(F)F)C1

F1: at (0.973, -1.763, -2.072); force (0.017, -0.139, 0.058)
C2: at (1.030, -0.393, -2.311); force (2.838, -0.900, 5.331)
C3: at (0.354, 0.351, -1.184); force (0.070, -0.055, 0.072)
C4: at (-1.132, -0.005, -1.031); force (0.008, -0.017, -0.001)
C5: at (-1.423, 0.261, 0.441); force (-0.006, 0.000, 0.000)
C6: at (-0.177, -0.305, 1.125); force (-0.014, 0.010, -0.010)
C7: at (0.011, 0.191, 2.530); force (-0.014, -0.002, 0.021)
F8: at (1.121, -0.310, 3.089); force (0.002, -0.002, 0.004)
F9: at (-1.018, -0.153, 3.319); force (0.014, 0.006, -0.015)
F10: at (0.115, 1.528, 2.589); force (0.003, -0.007, 0.000)
C11: at (0.992, 0.065, 0.196); force (0.000, 0.009, 0.014)
H12: at (0.594, -0.233, -3.150); force (-2.922, 1.043, -5.575)
H13: at (2.084, -0.125, -2.393); force (0.022, 0.000, 0.100)
H14: at (0.445, 1.415, -1.411); force (-0.004, 0.023, -0.001)
H15: at (-1.769, 0.567, -1.704); force (-0.011, 0.001, -0.002)
H16: at (-1.275, -1.065, -1.249); force (0.001, 0.014, 0.008)
H17: at (-1.484, 1.335, 0.624); force (0.003, 0.005, 0.001)
H18: at (-2.343, -0.197, 0.796); force (-0.002, -0.002, -0.002)
H19: at (-0.266, -1.390, 1.199); force (0.002, 0.002, -0.003)
H20: at (1.512, 0.946, 0.569); force (0.003, 0.008, 0.005)
H21: at (1.715, -0.746, 0.142); force (-0.010, 0.004, -0.008)

# C(=C/C1CC1)/C=C/C=C/[C@H]1CO1

C1: at (0.003, -1.664, -1.539); force (0.405, 0.096, 0.057)
C2: at (1.078, -2.082, -2.231); force (0.011, 0.000, 0.008)
C3: at (2.485, -1.672, -1.982); force (0.003, 0.011, -0.016)
C4: at (3.273, -1.061, -3.109); force (0.015, -0.001, 0.004)
C5: at (2.872, -0.219, -1.930); force (0.037, -0.029, -0.072)
C6: at (0.029, -0.761, -0.408); force (3.446, 1.320, 1.303)
C7: at (-1.084, -0.364, 0.241); force (0.402, 0.169, 0.171)
C8: at (-1.071, 0.530, 1.376); force (-0.015, 0.046, 0.052)
C9: at (-2.175, 0.943, 2.017); force (-0.038, -0.019, -0.015)
C10: at (-2.143, 1.870, 3.155); force (0.006, 0.002, -0.005)
C11: at (-3.276, 2.755, 3.445); force (0.014, -0.015, -0.002)
O12: at (-3.056, 1.585, 4.229); force (-0.010, -0.004, 0.001)
H13: at (-0.972, -2.035, -1.833); force (-0.032, 0.041, 0.044)
H14: at (0.920, -2.790, -3.036); force (-0.007, 0.001, -0.004)
H15: at (3.049, -2.331, -1.334); force (-0.011, 0.000, 0.005)
H16: at (4.311, -1.334, -3.213); force (-0.002, -0.004, -0.003)
H17: at (2.746, -0.893, -4.037); force (0.002, 0.006, -0.010)
H18: at (2.086, 0.505, -2.083); force (0.004, -0.007, -0.002)
H19: at (3.641, 0.076, -1.232); force (-0.005, 0.005, -0.002)
H20: at (1.281, -0.294, 0.036); force (-4.232, -1.572, -1.440)
H21: at (-2.051, -0.726, -0.094); force (0.021, -0.041, -0.052)
H22: at (-0.101, 0.883, 1.713); force (-0.004, -0.026, -0.035)
H23: at (-3.153, 0.593, 1.706); force (-0.009, 0.004, 0.006)
H24: at (-1.160, 2.182, 3.488); force (0.008, 0.006, 0.004)
H25: at (-3.100, 3.692, 3.958); force (0.003, 0.008, 0.003)
H26: at (-4.145, 2.717, 2.801); force (-0.011, 0.004, 0.000)

# OCCC[C@H](O)[C@H](O)B(O)O

O1: at (-1.116, -0.967, 3.112); force (-0.024, 0.000, 0.012)
C2: at (-0.061, -1.731, 2.544); force (0.022, 0.018, -0.013)
C3: at (-0.080, -1.739, 1.027); force (-0.015, -0.018, -0.013)
C4: at (0.146, -0.359, 0.428); force (-0.019, 0.006, 0.024)
C5: at (0.210, -0.375, -1.087); force (0.026, 0.004, -0.028)
O6: at (1.346, -1.176, -1.442); force (0.005, -0.001, 0.018)
C7: at (0.372, 1.013, -1.700); force (-0.042, -0.058, -0.032)
O8: at (1.619, 1.590, -1.306); force (0.032, 0.022, 0.008)
B9: at (-0.770, 2.024, -1.274); force (0.320, 0.150, 0.104)
O10: at (-0.460, 3.172, -0.624); force (4.761, 0.480, 0.701)
O11: at (-2.061, 1.710, -1.559); force (-0.072, 0.004, -0.008)
H12: at (-0.945, -0.040, 2.942); force (0.004, 0.007, -0.005)
H13: at (-0.196, -2.741, 2.925); force (-0.003, -0.012, 0.004)
H14: at (0.908, -1.368, 2.902); force (0.002, -0.005, 0.002)
H15: at (-1.041, -2.134, 0.689); force (0.010, 0.001, 0.003)
H16: at (0.699, -2.416, 0.672); force (0.003, -0.002, 0.004)
H17: at (1.075, 0.070, 0.811); force (0.011, 0.003, -0.001)
H18: at (-0.669, 0.309, 0.721); force (0.005, 0.002, -0.010)
H19: at (-0.706, -0.823, -1.485); force (0.011, 0.008, 0.006)
H20: at (1.272, -1.408, -2.370); force (-0.005, -0.004, -0.011)
H21: at (0.357, 0.889, -2.792); force (0.010, 0.008, 0.014)
H22: at (2.279, 0.891, -1.366); force (0.008, 0.008, 0.013)
H23: at (0.686, 3.235, -0.483); force (-5.065, -0.611, -0.794)
H24: at (-2.674, 2.386, -1.261); force (0.014, -0.011, 0.001)

# O=C(O)[C@H](Cc1ccccc1)NBr

O1: at (-2.815, 0.327, 1.217); force (-0.036, -0.004, -0.010)
C2: at (-2.105, -0.638, 1.266); force (0.001, -0.018, -0.006)
O3: at (-2.530, -1.859, 0.931); force (0.019, -0.001, 0.004)
C4: at (-0.658, -0.572, 1.780); force (-0.074, 0.086, 0.032)
C5: at (0.024, 0.742, 1.386); force (-1.453, 1.801, 0.530)
C6: at (0.378, 0.776, -0.077); force (-0.086, 0.065, 0.028)
C7: at (1.651, 0.387, -0.500); force (0.005, 0.005, 0.054)
C8: at (1.974, 0.359, -1.853); force (0.009, -0.013, -0.017)
C9: at (1.025, 0.720, -2.801); force (-0.016, 0.006, -0.019)
C10: at (-0.245, 1.114, -2.390); force (0.030, -0.021, 0.034)
C11: at (-0.568, 1.141, -1.038); force (0.018, -0.003, -0.023)
N12: at (0.029, -1.795, 1.343); force (0.003, 0.028, -0.002)
Br13: at (1.561, -2.132, 2.396); force (0.007, -0.002, 0.006)
H14: at (-1.769, -2.456, 1.045); force (-0.013, 0.006, 0.001)
H15: at (-0.744, -0.623, 2.867); force (-0.001, -0.001, -0.002)
H16: at (0.927, 0.850, 1.987); force (-0.051, 0.058, 0.022)
H17: at (-0.722, 1.636, 1.667); force (1.667, -2.009, -0.609)
H18: at (2.396, 0.117, 0.239); force (-0.006, 0.004, -0.014)
H19: at (2.965, 0.058, -2.163); force (-0.002, 0.004, 0.003)
H20: at (1.274, 0.700, -3.853); force (-0.001, 0.005, 0.011)
H21: at (-0.984, 1.403, -3.122); force (-0.022, 0.010, -0.022)
H22: at (-1.556, 1.447, -0.721); force (-0.001, 0.001, 0.009)
H23: at (0.426, -1.620, 0.420); force (0.002, -0.007, -0.011)

# COc1cc([Si](C)(C)C)on1

C1: at (1.320, 3.429, 2.810); force (0.020, 0.032, 0.012)
O2: at (1.790, 2.623, 1.729); force (-0.013, -0.030, -0.026)
C3: at (0.906, 1.726, 1.284); force (0.017, 0.010, 0.006)
C4: at (1.157, 0.819, 0.217); force (-0.035, 0.005, 0.022)
C5: at (0.001, 0.112, 0.113); force (-0.016, -0.002, -0.023)
Si6: at (-0.566, -1.281, -1.011); force (-0.010, -0.089, -0.033)
C7: at (-2.062, -0.695, -1.952); force (-0.806, -1.703, -1.403)
C8: at (0.859, -1.659, -2.149); force (0.009, 0.009, 0.001)
C9: at (-0.998, -2.746, 0.052); force (0.001, 0.005, 0.015)
O10: at (-0.877, 0.561, 1.046); force (-0.002, -0.006, -0.002)
N11: at (-0.292, 1.591, 1.789); force (0.010, 0.007, 0.000)
H12: at (2.137, 4.098, 3.053); force (-0.007, -0.004, -0.004)
H13: at (1.067, 2.805, 3.664); force (-0.008, -0.011, 0.014)
H14: at (0.440, 3.992, 2.507); force (-0.006, 0.004, -0.001)
H15: at (2.056, 0.725, -0.364); force (0.020, -0.002, -0.012)
H16: at (-2.856, -0.402, -1.265); force (-0.054, -0.069, -0.054)
H17: at (-1.823, 0.168, -2.576); force (-0.041, -0.074, -0.063)
H18: at (-2.486, -1.563, -2.663); force (0.925, 1.914, 1.559)
H19: at (1.128, -0.790, -2.751); force (-0.001, -0.002, 0.005)
H20: at (1.740, -1.970, -1.587); force (-0.006, 0.002, -0.007)
H21: at (0.596, -2.468, -2.832); force (0.000, 0.002, 0.005)
H22: at (-1.353, -3.577, -0.561); force (0.003, -0.001, -0.001)
H23: at (-0.135, -3.090, 0.623); force (-0.003, 0.002, -0.009)
H24: at (-1.787, -2.488, 0.759); force (0.003, 0.002, 0.000)

# Br[C@H](Cc1ccccc1)C[C@H]1CO1

Br1: at (0.136, 0.975, 3.574); force (0.000, -0.001, 0.006)
C2: at (0.201, 0.521, 1.665); force (-0.020, 0.003, 0.010)
C3: at (-0.703, 1.490, 0.910); force (0.022, -0.015, 0.009)
C4: at (-0.582, 1.299, -0.579); force (0.015, 0.006, -0.021)
C5: at (-1.610, 0.715, -1.317); force (-0.012, -0.002, 0.020)
C6: at (-1.476, 0.509, -2.686); force (-0.009, -0.011, 0.004)
C7: at (-0.304, 0.881, -3.334); force (-0.026, -0.012, -0.050)
C8: at (0.727, 1.468, -2.609); force (0.032, 0.017, 0.036)
C9: at (0.587, 1.676, -1.242); force (-0.010, -0.011, -0.022)
C10: at (-0.179, -0.936, 1.473); force (0.033, 0.028, 0.000)
C11: at (0.818, -1.880, 2.076); force (-0.129, -0.027, -0.158)
C12: at (1.248, -3.079, 1.359); force (-1.331, -0.362, -3.287)
O13: at (2.085, -1.919, 1.408); force (-0.087, -0.264, -0.074)
H14: at (1.243, 0.672, 1.391); force (0.002, -0.002, -0.004)
H15: at (-1.734, 1.335, 1.230); force (-0.014, 0.001, 0.002)
H16: at (-0.426, 2.508, 1.182); force (0.003, 0.010, 0.001)
H17: at (-2.524, 0.422, -0.815); force (0.007, 0.001, -0.004)
H18: at (-2.284, 0.056, -3.243); force (0.005, 0.005, -0.001)
H19: at (-0.197, 0.719, -4.398); force (0.002, 0.006, 0.019)
H20: at (1.639, 1.765, -3.107); force (-0.006, -0.001, 0.000)
H21: at (1.393, 2.136, -0.684); force (0.000, 0.004, 0.004)
H22: at (-1.171, -1.115, 1.892); force (-0.020, -0.007, 0.010)
H23: at (-0.226, -1.122, 0.398); force (0.008, -0.020, 0.001)
H24: at (0.899, -1.875, 3.156); force (-0.014, -0.004, 0.030)
H25: at (0.736, -3.331, 0.192); force (1.574, 0.738, 3.647)
H26: at (1.619, -3.931, 1.912); force (-0.026, -0.085, -0.179)